Bond dissociation enthalpy by substituent (calculated, gas phase, 298.15 K, ±0.5 kcal/mol)

substituent: molecule, product, bond dissociation enthalpy (kcal/mol)
H: C#Cc1cccc(NC(C)=O)c1, C#Cc1[c]ccc(NC(C)=O)c1 + [H], 114.7
amino: C#Cc1cccc(NC(=O)CN)c1, C#Cc1[c]ccc(NC(=O)CN)c1 + [H], 114.6
aminomethyl: C#Cc1cccc(NC(=O)CCN)c1, C#Cc1[c]ccc(NC(=O)CCN)c1 + [H], 114.2
phenyl: C#Cc1cccc(NC(=O)Cc2ccccc2)c1, C#Cc1[c]ccc(NC(=O)Cc2ccccc2)c1 + [H], 114.6
methyl: C#Cc1cccc(NC(=O)CC)c1, C#Cc1[c]ccc(NC(=O)CC)c1 + [H], 114.7